Reaction thermochemistry (computed, gas phase, 298.15 K, ±0.6 to 1.3 kcal/mol):

reaction: type, heat of reaction (kcal/mol), ΔG (kcal/mol)
C=C(C)C(Br)C(Br)COO ⇌ C=C(C)C=CCOO + BrBr: reverse of the addition of bromine to the C=C bond, 21.6, 10.2
C=C(C)CC(Cl)COO ⇌ C=C(C)C=CCOO + Cl: reverse of the addition of hydrogen chloride to the C=C bond, 11.6, 1.1
C=CC(=C)C + CCOO ⇌ C=C(C)C=CCOO + C: reverse of the exchange of groups with methane, -4.3, -2.2
CC(Br)(C=CCOO)CBr ⇌ C=C(C)C=CCOO + BrBr: reverse of the addition of bromine to the C=C bond, 24.3, 12.3
Cc1ncc([N+](=O)[O-])c(CO)n1 + O ⇌ Cc1nccc(CO)n1 + O[N+](=O)[O-]: reverse of the nitration of the aromatic ring with nitric acid, 25.2, 23.3
Cc1ncc(Cl)c(CO)n1 + Cl ⇌ Cc1nccc(CO)n1 + ClCl: reverse of the chlorination of the aromatic ring, 28.0, 27.3
Cc1nccc(C(O)Cl)n1 + Cl ⇌ Cc1nccc(CO)n1 + ClCl: reverse of the chlorination of a saturated carbon, 32.6, 31.7
CC#N + Cc1cc(=O)cco1 ⇌ N#CCc1cc(=O)cco1 + C: reverse of the exchange of groups with methane, 3.1, 4.3
N#CCc1cc(=O)cc(Cl)o1 + Cl ⇌ N#CCc1cc(=O)cco1 + ClCl: reverse of the chlorination of the aromatic ring, 27.1, 26.5
C#N + CCc1cc(=O)cco1 ⇌ N#CCc1cc(=O)cco1 + C: reverse of the exchange of groups with methane, -5.2, -4.9
N#CC(Cl)c1cc(=O)cco1 + Cl ⇌ N#CCc1cc(=O)cco1 + ClCl: reverse of the chlorination of a saturated carbon, 20.3, 19.7
Cc1cccc2c(C(Oc3ccccc3Br)P(C)C)c([N+](=O)[O-])c(F)cc12 + O ⇌ Cc1cccc2c(C(Oc3ccccc3Br)P(C)C)cc(F)cc12 + O[N+](=O)[O-]: reverse of the nitration of the aromatic ring with nitric acid, 20.0, 18.2
CP(C)COc1ccccc1Br + Cc1cc(F)cc2c(C)cccc12 ⇌ Cc1cccc2c(C(Oc3ccccc3Br)P(C)C)cc(F)cc12 + C: reverse of the exchange of groups with methane, -5.8, -1.9
Cc1cc(Cl)cc2c(C(Oc3ccccc3Br)P(C)C)cc(F)cc12 + Cl ⇌ Cc1cccc2c(C(Oc3ccccc3Br)P(C)C)cc(F)cc12 + ClCl: reverse of the chlorination of the aromatic ring, 29.6, 28.9
Cc1cccc2c(C(Oc3ccccc3Br)P(C)CCl)cc(F)cc12 + Cl ⇌ Cc1cccc2c(C(Oc3ccccc3Br)P(C)C)cc(F)cc12 + ClCl: reverse of the chlorination of a saturated carbon, 26.7, 25.6
NNCCc1ccccc1 ⇌ NN=CCc1ccccc1 + [H][H]: reverse of the hydrogenation of the C=N bond, 15.7, 6.8
NN=CC(Cl)c1ccccc1 + Cl ⇌ NN=CCc1ccccc1 + ClCl: reverse of the chlorination of a saturated carbon, 28.4, 27.7
NN=CCc1ccc([N+](=O)[O-])cc1 + O ⇌ NN=CCc1ccccc1 + O[N+](=O)[O-]: reverse of the nitration of the aromatic ring with nitric acid, 30.9, 29.4
NN=CCc1ccccc1Cl + Cl ⇌ NN=CCc1ccccc1 + ClCl: reverse of the chlorination of the aromatic ring, 29.7, 29.0
CS(=O)(=O)c1cc(Cl)cc(S(=O)(=O)NCO)c1 + Cl ⇌ CS(=O)(=O)c1cccc(S(=O)(=O)NCO)c1 + ClCl: reverse of the chlorination of the aromatic ring, 27.4, 26.9
CS(=O)(=O)c1cccc(S(=O)(=O)NCO)c1[N+](=O)[O-] + O ⇌ CS(=O)(=O)c1cccc(S(=O)(=O)NCO)c1 + O[N+](=O)[O-]: reverse of the nitration of the aromatic ring with nitric acid, 17.7, 15.8
CS(=O)(=O)c1cccc(S(=O)(=O)NC=O)c1 + [H][H] ⇌ CS(=O)(=O)c1cccc(S(=O)(=O)NCO)c1: reverse of the loss of hydrogen from the alcohol, -12.0, -2.9
O=S(=O)(CCl)c1cccc(S(=O)(=O)NCO)c1 + Cl ⇌ CS(=O)(=O)c1cccc(S(=O)(=O)NCO)c1 + ClCl: reverse of the chlorination of a saturated carbon, 22.3, 21.5